Isomers of C7H14O2 (computed, isolated molecules, 298.15 K, from a machine-learned potential, ±1.7 kJ/mol)

| isomer | relative enthalpy (kJ/mol) |
| --- | --- |
| C=C(C)CC(OC)OC | 138.1 |
| C=C(C)C(C)(OC)OC | 128.5 |
| CC(C)C[C@@H](C=O)CO | 40.4 |
| CO[C@@H]1CCCC[C@H]1O | 35.4 |
| CC[C@@H]1CCC[C@@H](O)O1 | 0.0 |